Calculated conformers (gas phase, atoms numbered as in the SMILES, hydrogens last, ±0.1 kcal/mol)

C(=C/[C@@H]1C[C@@H]1[C@@H]1CO1)/C1CC1

| conformer | shape | energy above the lowest (kcal/mol) |
| --- | --- | --- |
| 1 | C1-C2-C3-C4 142°; C4-C5-C6-C7 174°; C2-C1-C9-C10 -143° | 0.00 |
| 2 | C1-C2-C3-C4 148°; C4-C5-C6-C7 58°; C2-C1-C9-C10 -142° | 0.05 |
| 3 | C1-C2-C3-C4 -143°; C4-C5-C6-C7 57°; C2-C1-C9-C10 122° | 0.15 |
| 4 | C1-C2-C3-C4 -53°; C4-C5-C6-C7 170°; C2-C1-C9-C10 -148° | 0.65 |

C(=C/[C@@H]1C[C@@H]1[C@H]1CO1)/C1CC1

| conformer | shape | energy above the lowest (kcal/mol) |
| --- | --- | --- |
| 1 | C1-C2-C3-C4 137°; C4-C5-C6-C7 116°; C2-C1-C9-C10 148° | 0.00 |
| 2 | C1-C2-C3-C4 -53°; C4-C5-C6-C7 127°; C2-C1-C9-C10 -150° | 0.66 |
| 3 | C1-C2-C3-C4 -51°; C4-C5-C6-C7 123°; C2-C1-C9-C10 -150° | 0.68 |
| 4 | C1-C2-C3-C4 -159°; C4-C5-C6-C7 -111°; C2-C1-C9-C10 -148° | 0.69 |

C(=C\[C@@H]1C[C@@H]1[C@H]1CO1)/C1CC1

| conformer | shape | energy above the lowest (kcal/mol) |
| --- | --- | --- |
| 1 | C1-C2-C3-C4 -27°; C4-C5-C6-C7 125°; C2-C1-C9-C10 -144° | 0.00 |
| 2 | C1-C2-C3-C4 -22°; C4-C5-C6-C7 122°; C2-C1-C9-C10 96° | 1.25 |
| 3 | C1-C2-C3-C4 115°; C4-C5-C6-C7 125°; C2-C1-C9-C10 19° | 1.86 |
| 4 | C1-C2-C3-C4 156°; C4-C5-C6-C7 129°; C2-C1-C9-C10 21° | 2.63 |

COc1ccc(COC(=S)CS)cc1

| conformer | shape | energy above the lowest (kcal/mol) |
| --- | --- | --- |
| 1 | C1-O2-C3-C4 180°; C5-C6-C7-O8 50°; C6-C7-O8-C9 77°; C7-O8-C9-S10 8°; O8-C9-C11-S12 82° | 0.00 |
| 2 | C1-O2-C3-C4 0°; C5-C6-C7-O8 -88°; C6-C7-O8-C9 177°; C7-O8-C9-S10 3°; O8-C9-C11-S12 86° | 0.06 |
| 3 | C1-O2-C3-C4 -1°; C5-C6-C7-O8 -127°; C6-C7-O8-C9 -176°; C7-O8-C9-S10 -5°; O8-C9-C11-S12 -85° | 0.14 |
| 4 | C1-O2-C3-C4 1°; C5-C6-C7-O8 -83°; C6-C7-O8-C9 174°; C7-O8-C9-S10 3°; O8-C9-C11-S12 67° | 0.29 |